Torsional profiles of C#CCC(=N)CCl (computed, gas phase, the rest relaxed at each angle, atoms numbered as in the SMILES, hydrogens last, from a machine-learned potential, ±0.4 kJ/mol):

C2-C3-C4-N5 angle (degrees)	relative energy (kJ/mol)
-150	1.0
-120	0.2
-90	5.1
-60	12.1
-30	11.4
0	10.0
30	11.4
60	12.1
90	5.1
120	0.2
150	1.0
180	3.8